## Computed reaction enthalpies from bond strengths (gas phase, 298.15 K, bond dissociation enthalpies in kcal/mol, machine-learned potential, ±0.5 kcal/mol)

C=CC[SiH2]OCB(O)O + C (methane) -> C=CC[SiH2]OC + CB(O)O; broken O-C in C=CC[SiH2]OCB(O)O 91.6, C-H in C (methane) 104.7; formed O-C in C=CC[SiH2]OC 93.9, C-H in CB(O)O 98.8; ΔH 196.3 - 192.7 = 3.6 kcal/mol

NC(=O)CS(=O)(=O)NCO + C (methane) -> CNS(=O)(=O)CC(N)=O + CO (methanol); broken N-C in NC(=O)CS(=O)(=O)NCO 95.0, C-H in C (methane) 104.7; formed N-C in CNS(=O)(=O)CC(N)=O 90.4, C-H in CO (methanol) 96.0; ΔH 199.7 - 186.4 = 13.3 kcal/mol

COc1nc(CO)n[nH]1 + ClCl (chlorine) -> COc1nc(Cl)n[nH]1 + OCCl; broken C-C in COc1nc(CO)n[nH]1 107.5, Cl-Cl in ClCl (chlorine) 57.8; formed C-Cl in COc1nc(Cl)n[nH]1 100.2, C-Cl in OCCl 83.2; ΔH 165.3 - 183.4 = -18.1 kcal/mol

CC(=O)Nc1cc(N)c(C#N)o1 + Cl (hydrogen chloride) -> N#Cc1oc(NC(=O)CCl)cc1N + [H][H] (hydrogen); broken C-H in CC(=O)Nc1cc(N)c(C#N)o1 97.7, Cl-H in Cl (hydrogen chloride) 103.0; formed C-Cl in N#Cc1oc(NC(=O)CCl)cc1N 78.5, H-H in [H][H] (hydrogen) 104.1; ΔH 200.7 - 182.6 = 18.1 kcal/mol